## Electron affinities of radicals (computed, gas phase, 298.15 K, ±0.03 eV)

radical,anion,electron affinity (eV)
[C]#CN1CCC(C(C)(C)NC(=O)c2ccccc2)O1,[C-]#CN1CCC(C(C)(C)NC(=O)c2ccccc2)O1,2.889
C#CN1CCC(C(C)(C)[N]C(=O)c2ccccc2)O1,C#CN1CCC(C(C)(C)[N-]C(=O)c2ccccc2)O1,3.214
[C]#CN1CCC2(Cl)C(C1)NCN2C(F)(F)F,[C-]#CN1CCC2(Cl)C(C1)NCN2C(F)(F)F,2.564
C#CN1CCC2(Cl)C(C1)[N]CN2C(F)(F)F,C#CN1CCC2(Cl)C(C1)[N-]CN2C(F)(F)F,1.849
[C]#CN1CCC2([N+](=O)[O-])CCNC2NC1,[C-]#CN1CCC2([N+](=O)[O-])CCNC2NC1,2.402
C#CN1CCC2([N+](=O)[O-])CC[N]C2NC1,C#CN1CCC2([N+](=O)[O-])CC[N-]C2NC1,1.708
C#CN1CCC2([N+](=O)[O-])CCNC2[N]C1,C#CN1CCC2([N+](=O)[O-])CCNC2[N-]C1,2.289
[C]#CN1CCCCCC1,[C-]#CN1CCCCCC1,1.873
[C]#CN1CCCSC1,[C-]#CN1CCCSC1,2.167
[C]#CN1COC2C(CC2S(=O)(=O)COCS(N)(=O)=O)C1,[C-]#CN1COC2C(CC2S(=O)(=O)COCS(N)(=O)=O)C1,3.229
C#CN1COC2[C](S(=O)(=O)COCS(N)(=O)=O)CC2C1,C#CN1COC2[C-](S(=O)(=O)COCS(N)(=O)=O)CC2C1,2.896
C#CN1COC2C(CC2S(=O)(=O)[CH]OCS(N)(=O)=O)C1,C#CN1COC2C(CC2S(=O)(=O)[CH-]OCS(N)(=O)=O)C1,2.139
C#CN1COC2C(CC2S(=O)(=O)CO[CH]S(N)(=O)=O)C1,C#CN1COC2C(CC2S(=O)(=O)CO[CH-]S(N)(=O)=O)C1,2.520
C#CN1COC2C(CC2S(=O)(=O)COCS([NH])(=O)=O)C1,C#CN1COC2C(CC2S(=O)(=O)COCS([NH-])(=O)=O)C1,3.999
[C]#CN1c2ocnc2CCC1C=NOC(=O)O,[C-]#CN1c2ocnc2CCC1C=NOC(=O)O,3.037
C#CN1c2ocnc2CCC1C=NOC([O])=O,C#CN1c2ocnc2CCC1C=NOC(=O)[O-],4.215